Calculated positions (Å), a molecule relaxed and distorted. Atoms in the order of the SMILES, hydrogens last

## CC(=O)CCOCOCC1CC1

Relaxed:
28
positions
C -1.094 -2.792 -1.181
C 0.056 -2.219 -0.406
O -0.047 -1.883 0.755
C 1.371 -2.034 -1.145
C 1.753 -0.571 -1.120
O 0.719 0.132 -1.798
C 0.813 1.524 -1.634
O 0.663 1.931 -0.313
C -0.646 1.678 0.194
C -0.699 2.087 1.626
C -1.669 1.374 2.526
C -0.193 1.126 2.662
H -1.972 -2.883 -0.549
H -0.819 -3.766 -1.589
H -1.301 -2.135 -2.027
H 2.135 -2.618 -0.630
H 1.294 -2.385 -2.173
H 2.710 -0.401 -1.624
H 1.827 -0.225 -0.088
H 0.030 1.939 -2.272
H 1.798 1.880 -1.945
H -0.880 0.614 0.109
H -1.373 2.239 -0.408
H -0.539 3.139 1.815
H -2.165 1.951 3.290
H -2.263 0.585 2.091
H 0.310 1.535 3.524
H 0.181 0.175 2.310

8.948 eV higher:
28
positions
C -1.127 -2.697 -1.136
C 0.211 -2.436 -0.631
O 0.229 -1.853 0.800
C 1.448 -1.977 -1.196
C 1.831 -0.658 -1.194
O 0.724 0.150 -1.857
C 0.819 1.333 -1.596
O 0.618 1.867 -0.292
C -0.617 1.818 0.228
C -0.717 2.079 1.724
C -1.610 1.149 2.516
C -0.292 0.988 2.666
H -2.095 -2.954 -0.725
H -0.833 -3.758 -1.506
H -1.384 -1.979 -1.993
H 2.163 -2.593 -0.528
H 1.303 -2.323 -2.296
H 2.703 -0.465 -1.584
H 1.840 -0.338 -0.156
H -0.043 2.009 -2.336
H 1.724 1.897 -2.082
H -0.987 0.673 0.042
H -1.392 2.310 -0.360
H -0.431 3.112 1.795
H -2.241 2.030 3.207
H -2.428 0.627 2.057
H 0.347 1.517 3.458
H 0.232 0.229 2.337